Reaction thermochemistry (computed, gas phase, 298.15 K, ±0.7 kcal/mol)

| reaction | reaction enthalpy (kcal/mol) | ΔG (kcal/mol) |
| --- | --- | --- |
| CC(=O)OC1CC(S)C(=O)O1 + chlorine, ClCl -> O=C(CCl)OC1CC(S)C(=O)O1 + hydrogen chloride, Cl | -22.6 | -21.5 |
| CC(=O)OC1CC(S)C(=O)O1 + chlorine, ClCl -> CC(=O)OC1CC(S)(Cl)C(=O)O1 + hydrogen chloride, Cl | -25.6 | -24.6 |
| NC(=O)N1CCOC(C=O)C1 + methylamine, CN -> CN=CC1CN(C(N)=O)CCO1 + water, O | -6.5 | -5.0 |
| NC(=O)N1CCOC(C=O)C1 + hydroxylamine, NO -> NC(=O)N1CCOC(C=NO)C1 + water, O | -13.4 | -11.8 |
| NNc1cc[nH]n1 + nitric acid, O[N+](=O)[O-] -> NNc1cc([N+](=O)[O-])[nH]n1 + water, O | -26.5 | -25.2 |
| NNc1cc[nH]n1 + nitric acid, O[N+](=O)[O-] -> NNc1n[nH]cc1[N+](=O)[O-] + water, O | -30.8 | -29.2 |
| Sc1ccc(C2CC2)o1 + chlorine, ClCl -> Sc1ccc(C2(Cl)CC2)o1 + hydrogen chloride, Cl | -27.5 | -26.8 |
| Sc1ccc(C2CC2)o1 + chlorine, ClCl -> Sc1cc(Cl)c(C2CC2)o1 + hydrogen chloride, Cl | -26.2 | -25.8 |